Reaction thermochemistry (calculated, isolated molecules, 298.15 K, ±4 kJ/mol)

reaction: heat of reaction (kJ/mol), Gibbs energy of reaction (kJ/mol)
- CS(=O)(=O)COc1cccc(CO)c1 + chlorine (ClCl) → CS(=O)(=O)COc1ccc(Cl)c(CO)c1 + hydrogen chloride (Cl): -122.9, -118.8
- CS(=O)(=O)COc1cccc(CO)c1 + nitric acid (O[N+](=O)[O-]) → CS(=O)(=O)COc1cc(CO)cc([N+](=O)[O-])c1 + water (O): -123.9, -117.7
- CS(=O)(=O)COc1cccc(CO)c1 → CS(=O)(=O)COc1cccc(C=O)c1 + hydrogen ([H][H]): 58.9, 24.3
- CS(=O)(=O)COc1cccc(CO)c1 + chlorine (ClCl) → CS(=O)(=O)COc1cc(Cl)cc(CO)c1 + hydrogen chloride (Cl): -120.4, -118.6
- CS(=O)(=O)COc1cccc(N)c1 + nitric acid (O[N+](=O)[O-]) → CS(=O)(=O)COc1cc(N)ccc1[N+](=O)[O-] + water (O): -113.9, -107.9
- CS(=O)(=O)COc1cccc(N)c1 + chlorine (ClCl) → Nc1cccc(OCS(=O)(=O)CCl)c1 + hydrogen chloride (Cl): -95.0, -91.5
- CS(=O)(=O)COc1cccc(N)c1 + chlorine (ClCl) → CS(=O)(=O)C(Cl)Oc1cccc(N)c1 + hydrogen chloride (Cl): -114.1, -111.6
- CS(=O)(=O)COc1cccc(N)c1 + chlorine (ClCl) → CS(=O)(=O)COc1cccc(N)c1Cl + hydrogen chloride (Cl): -116.2, -113.7
- CS(=O)(=O)COc1cccc(O)c1 + chlorine (ClCl) → CS(=O)(=O)COc1cccc(O)c1Cl + hydrogen chloride (Cl): -119.1, -115.8
- CS(=O)(=O)COc1cccc(O)c1 + chlorine (ClCl) → O=S(=O)(CCl)COc1cccc(O)c1 + hydrogen chloride (Cl): -94.4, -91.0
- CS(=O)(=O)COc1cccc(O)c1 + nitric acid (O[N+](=O)[O-]) → CS(=O)(=O)COc1cc(O)cc([N+](=O)[O-])c1 + water (O): -122.7, -116.0
- CS(=O)(=O)COc1cccc(O)c1 + nitric acid (O[N+](=O)[O-]) → CS(=O)(=O)COc1ccc([N+](=O)[O-])c(O)c1 + water (O): -141.4, -132.4
- CS(=O)(=O)COc1cccc(S(C)(=O)=O)c1 + chlorine (ClCl) → CS(=O)(=O)COc1cc(S(C)(=O)=O)ccc1Cl + hydrogen chloride (Cl): -112.8, -110.5
- CS(=O)(=O)COc1cccc(S(C)(=O)=O)c1 + nitric acid (O[N+](=O)[O-]) → CS(=O)(=O)COc1cccc(S(C)(=O)=O)c1[N+](=O)[O-] + water (O): -83.9, -75.7
- CS(=O)(=O)COc1cccc(S(C)(=O)=O)c1 + nitric acid (O[N+](=O)[O-]) → CS(=O)(=O)COc1ccc([N+](=O)[O-])c(S(C)(=O)=O)c1 + water (O): -91.6, -84.5
- CS(=O)(=O)COc1cccc(S(C)(=O)=O)c1 + chlorine (ClCl) → CS(=O)(=O)COc1cccc(S(=O)(=O)CCl)c1 + hydrogen chloride (Cl): -93.4, -90.2
- CS(=O)(=O)COc1cccc([N+](=O)[O-])c1 + chlorine (ClCl) → CS(=O)(=O)COc1cc([N+](=O)[O-])ccc1Cl + hydrogen chloride (Cl): -110.9, -108.5
- CS(=O)(=O)COc1cccc([N+](=O)[O-])c1 + nitric acid (O[N+](=O)[O-]) → CS(=O)(=O)COc1cc([N+](=O)[O-])ccc1[N+](=O)[O-] + water (O): -95.9, -89.6
- CS(=O)(=O)COc1cccc([N+](=O)[O-])c1 + chlorine (ClCl) → CS(=O)(=O)C(Cl)Oc1cccc([N+](=O)[O-])c1 + hydrogen chloride (Cl): -111.4, -109.0
- CS(=O)(=O)COc1cccc([N+](=O)[O-])c1 + 3 hydrogen ([H][H]) → CS(=O)(=O)COc1cccc(N)c1 + 2 water (O): -463.9, -451.3
- CS(=O)(=O)c1cccc(OCBr)c1 + nitric acid (O[N+](=O)[O-]) → CS(=O)(=O)c1cccc(OCBr)c1[N+](=O)[O-] + water (O): -79.0, -71.9
- CS(=O)(=O)c1cccc(OCBr)c1 + chlorine (ClCl) → CS(=O)(=O)c1cccc(OCBr)c1Cl + hydrogen chloride (Cl): -93.4, -90.3
- CS(=O)(=O)c1cccc(OCBr)c1 + hydrogen chloride (Cl) → CS(=O)(=O)c1cccc(OCCl)c1 + hydrogen bromide (Br): 7.0, 6.0
- CS(=O)(=O)c1cccc(OCBr)c1 + ammonia (N) → CS(=O)(=O)c1cccc(OCN)c1 + hydrogen bromide (Br): -4.6, -4.3
- CS(=O)(=O)c1cccc(OCC#N)c1 + methane (C) → acetonitrile (CC#N) + COc1cccc(S(C)(=O)=O)c1: -9.9, -15.8
- CS(=O)(=O)c1cccc(OCC#N)c1 + methane (C) → hydrogen cyanide (C#N) + CCOc1cccc(S(C)(=O)=O)c1: 9.9, 7.2
- CS(=O)(=O)c1cccc(OCC#N)c1 + water (O) → CS(=O)(=O)c1cccc(OCC(N)=O)c1: -92.7, -44.5
- CS(=O)(=O)c1cccc(OCC#N)c1 + chlorine (ClCl) → CS(=O)(=O)c1cc(Cl)cc(OCC#N)c1 + hydrogen chloride (Cl): -116.8, -114.2
- CS(=O)(=O)c1cccc(OCC(N)=O)c1 + chlorine (ClCl) → NC(=O)COc1cccc(S(=O)(=O)CCl)c1 + hydrogen chloride (Cl): -97.2, -95.8
- CS(=O)(=O)c1cccc(OCC(N)=O)c1 + chlorine (ClCl) → CS(=O)(=O)c1cc(Cl)cc(OCC(N)=O)c1 + hydrogen chloride (Cl): -117.2, -114.9
- CS(=O)(=O)c1cccc(OCC(N)=O)c1 + methane (C) → CCOc1cccc(S(C)(=O)=O)c1 + formamide (NC=O): 26.4, 14.4
- CS(=O)(=O)c1cccc(OCC(N)=O)c1 + water (O) → CS(=O)(=O)c1cccc(OCC(=O)O)c1 + ammonia (N): 13.7, 14.0
- CS(=O)(=O)c1cccc(OCC2CC2)c1 + chlorine (ClCl) → CS(=O)(=O)c1cccc(OCC2(Cl)CC2)c1 + hydrogen chloride (Cl): -119.6, -115.4
- CS(=O)(=O)c1cccc(OCC2CC2)c1 + chlorine (ClCl) → CS(=O)(=O)c1cc(OCC2CC2)ccc1Cl + hydrogen chloride (Cl): -106.4, -102.6
- CS(=O)(=O)c1cccc(OCC2CC2)c1 + hydrogen ([H][H]) → CC(C)COc1cccc(S(C)(=O)=O)c1: -160.3, -127.0
- CS(=O)(=O)c1cccc(OCC2CC2)c1 + nitric acid (O[N+](=O)[O-]) → CS(=O)(=O)c1cccc(OCC2CC2)c1[N+](=O)[O-] + water (O): -84.5, -76.7
- CS(=O)(=O)c1cccc(OCCO)c1 + nitric acid (O[N+](=O)[O-]) → CS(=O)(=O)c1cc(OCCO)cc([N+](=O)[O-])c1 + water (O): -117.0, -110.8
- CS(=O)(=O)c1cccc(OCCO)c1 + chlorine (ClCl) → CS(=O)(=O)c1cccc(OC(Cl)CO)c1 + hydrogen chloride (Cl): -131.7, -127.0
- CS(=O)(=O)c1cccc(OCCO)c1 + chlorine (ClCl) → O=S(=O)(CCl)c1cccc(OCCO)c1 + hydrogen chloride (Cl): -94.9, -91.6
- CS(=O)(=O)c1cccc(OCCO)c1 + nitric acid (O[N+](=O)[O-]) → CS(=O)(=O)c1ccc([N+](=O)[O-])c(OCCO)c1 + water (O): -97.5, -92.0
- CS(=O)(=O)c1cccc(OCCl)c1 + water (O) → CS(=O)(=O)c1cccc(OCO)c1 + hydrogen chloride (Cl): -0.3, 1.5
- CS(=O)(=O)c1cccc(OCCl)c1 + chlorine (ClCl) → CS(=O)(=O)c1cccc(OC(Cl)Cl)c1 + hydrogen chloride (Cl): -104.8, -101.3
- CS(=O)(=O)c1cccc(OCCl)c1 + chlorine (ClCl) → CS(=O)(=O)c1cc(Cl)cc(OCCl)c1 + hydrogen chloride (Cl): -117.1, -114.7
- CS(=O)(=O)c1cccc(OCCl)c1 + chlorine (ClCl) → O=S(=O)(CCl)c1cccc(OCCl)c1 + hydrogen chloride (Cl): -96.1, -92.4
- CS(=O)(=O)c1cccc(OCF)c1 + nitric acid (O[N+](=O)[O-]) → CS(=O)(=O)c1cccc(OCF)c1[N+](=O)[O-] + water (O): -82.7, -75.5
- CS(=O)(=O)c1cccc(OCF)c1 + chlorine (ClCl) → CS(=O)(=O)c1cc(OCF)ccc1Cl + hydrogen chloride (Cl): -104.3, -100.7
- CS(=O)(=O)c1cccc(OCF)c1 + nitric acid (O[N+](=O)[O-]) → CS(=O)(=O)c1ccc([N+](=O)[O-])c(OCF)c1 + water (O): -92.6, -87.5
- CS(=O)(=O)c1cccc(OCF)c1 + chlorine (ClCl) → CS(=O)(=O)c1cccc(OCF)c1Cl + hydrogen chloride (Cl): -95.2, -91.1